Calculated reaction enthalpies from bond strengths (isolated molecules, 298.15 K, bond dissociation enthalpies in kcal/mol, machine-learned potential, ±0.5 kcal/mol):

C=C(COC=CBr)Cc1ccccc1 + C (methane) → CC=CBr + C=C(CO)Cc1ccccc1; broken C-O in C=C(COC=CBr)Cc1ccccc1 98.9, C-H in C (methane) 104.7; formed C-C in CC=CBr 101.3, O-H in C=C(CO)Cc1ccccc1 105.0; ΔH 203.6 - 206.3 = -2.7 kcal/mol

C=CCC(O)CCl + N (ammonia) → NCC(O)CCl + C=C (ethylene); broken C-C in C=CCC(O)CCl 101.4, N-H in N (ammonia) 107.2; formed C-N in NCC(O)CCl 87.9, C-H in C=C (ethylene) 110.5; ΔH 208.6 - 198.4 = 10.2 kcal/mol